## Geometry and vibrations, computed (isolated molecules, Å, at the energy minimum)

### CC(=O)[C@H]1COCO1, C5H8O3

16
C5H8O3
C 1.0612 -1.4325 1.1089
H -0.4136 2.0036 -1.4214
O -0.7394 -0.0318 -1.6326
C 0.0535 1.0488 -1.1667
H 2.0168 -1.8798 1.3620
H 0.0503 1.7710 0.8981
C 1.2562 0.0199 0.7949
H 0.6193 -1.9326 0.2464
C -1.7681 -0.1061 -0.6893
H 0.3531 -1.5409 1.9290
H -2.5281 0.6592 -0.8844
H -2.2007 -1.1025 -0.7079
O -1.1756 0.1329 0.5770
O 2.3302 0.5769 0.8446
H 1.0416 0.9855 -1.6098
C 0.0431 0.8284 0.3512

Harmonic vibrations (cm^-1): 18, 64, 179, 198, 267, 318, 454, 491, 572, 727, 757, 786, 944, 963, 995, 1000, 1025, 1077, 1110, 1131, 1190, 1212, 1258, 1283, 1293, 1348, 1366, 1396, 1427, 1468, 1476, 1520, 1554, 1776, 2997, 3034, 3049, 3086, 3122, 3130, 3157, 3170
Zero-point energy: 343 kJ/mol
Entropy at 298.15 K (vibrations below 60 cm^-1 counted as 60): 368.4 J/(mol K)
Rotational constants (GHz): 3.817, 1.678, 1.453

### C/C=C/c1cc(CCOC)nc([N+](=O)[O-])c1F, C11H13FN2O3

30
C11H13FN2O3
C -1.2051 1.0184 2.0199
C 0.9499 0.4448 -1.0684
H -1.8210 -3.3257 1.9376
H -2.6489 -0.0643 3.2032
N -1.4578 1.6809 -0.2850
H 3.1014 -0.4265 0.3448
H -0.3851 0.8764 2.7230
C -2.2081 -0.1056 2.2008
H -2.9209 -2.4728 3.0428
H 4.5819 -2.1885 -0.7827
C -0.6846 1.0572 0.6133
C 3.1899 -0.5685 -0.7268
H -3.1668 -2.3645 1.2853
H -1.6940 1.9667 2.2389
O -1.5298 -1.3282 2.0175
C -2.4126 -2.4255 2.0751
C 0.1164 1.0851 -1.9818
H 5.3175 -0.6034 -0.9185
N -1.9428 2.3415 -2.5014
O -2.2821 3.4825 -2.2486
H 1.0706 -0.0869 1.0134
C 4.4519 -1.1961 -1.2158
C -1.0543 1.6711 -1.5351
H 4.4517 -1.2893 -2.2997
C 0.5040 0.4325 0.2547
H 2.3037 -0.2854 -2.6001
F 0.4655 1.1622 -3.2651
C 2.1966 -0.1709 -1.5290
H -3.0167 -0.0043 1.4675
O -2.2704 1.6872 -3.4799

Harmonic vibrations (cm^-1): 10, 34, 38, 48, 89, 92, 107, 119, 147, 162, 196, 212, 233, 258, 296, 309, 317, 337, 360, 411, 426, 483, 512, 549, 616, 666, 686, 739, 775, 787, 820, 825, 858, 904, 924, 945, 993, 997, 1038, 1044, 1069, 1091, 1130, 1169, 1181, 1186, 1203, 1245, 1252, 1277, 1300, 1322, 1343, 1350, 1376, 1409, 1416, 1420, 1440, 1479, 1482, 1488, 1497, 1500, 1512, 1515, 1531, 1598, 1612, 1659, 1710, 2988, 2999, 3028, 3036, 3056, 3068, 3098, 3123, 3128, 3143, 3155, 3181, 3209
Zero-point energy: 612 kJ/mol
Entropy at 298.15 K (vibrations below 60 cm^-1 counted as 60): 562.2 J/(mol K)
Rotational constants (GHz): 0.406, 0.388, 0.225